Computed conformers of CNC1(CCc2cc(C(F)F)ccc2N)CC1 (gas phase, atoms numbered as in the SMILES, hydrogens last, machine-learned potential, ±0.004 eV)

conformer: shape, relative energy (eV)
- 1: C1-N2-C3-C4 -178°; N2-C3-C4-C5 -59°; C3-C4-C5-C6 -63°; C4-C5-C6-C7 -85°; C7-C8-C9-F10 -145°; hydrogen bond N15-H···N2 2.05 Å, 0.000
- 2: C1-N2-C3-C4 86°; N2-C3-C4-C5 71°; C3-C4-C5-C6 -141°; C4-C5-C6-C7 -100°; C7-C8-C9-F10 -147°; hydrogen bond N15-H···N2 2.17 Å, 0.012
- 3: C1-N2-C3-C4 -75°; N2-C3-C4-C5 -55°; C3-C4-C5-C6 -62°; C4-C5-C6-C7 103°; C7-C8-C9-F10 166°, 0.057
- 4: C1-N2-C3-C4 -58°; N2-C3-C4-C5 -59°; C3-C4-C5-C6 -176°; C4-C5-C6-C7 -98°; C7-C8-C9-F10 33°, 0.063
- 5: C1-N2-C3-C4 56°; N2-C3-C4-C5 58°; C3-C4-C5-C6 64°; C4-C5-C6-C7 -100°; C7-C8-C9-F10 -27°, 0.067